## Enthalpies of isomers of C12H11NO (calculated, gas phase, 298.15 K, ±0.6 kcal/mol)

isomer                        enthalpy above the lowest of these (kcal/mol)
OCc1cccc(-c2ccccc2)n1         0.0
COc1cccc(-c2ccccc2)n1         1.9
OCc1ccnc(-c2ccccc2)c1         4.0
COc1ncccc1-c1ccccc1           5.0
C=CCC(=O)c1c[nH]c2ccccc12     9.2
CC(=O)Cc1cccc(/C=C\C#N)c1     14.2
C=C(C)c1cc(-c2ccccc2)no1      37.3
C#CN1C[C@@H](c2ccccc2)CC1=O   38.0
C=CO[C@@H](C=C)c1ccc(C#N)cc1  41.8
C#Cc1ccc2cc(N(C)C)oc2c1       50.6
C#C/N=C/C=C/c1ccc(OC)cc1      73.2
C#CC(=C)CO/C=C\c1ccncc1       77.8